Conformers (calculated, isolated molecules, atoms numbered as in the SMILES, hydrogens last, from a machine-learned potential, ±0.4 kJ/mol)

O=C(O)[C@H]1CC=CCC1:

conformer: shape | ΔE (kJ/mol)
1: O1-C2-O3-H10 1°; O1-C2-C4-C5 -114° | 0.00
2: O1-C2-O3-H10 0°; O1-C2-C4-C5 9° | 2.07
3: O1-C2-O3-H10 0°; O1-C2-C4-C5 116° | 2.67
4: O1-C2-O3-H10 176°; O1-C2-C4-C5 145° | 16.59
5: O1-C2-O3-H10 179°; O1-C2-C4-C5 -19° | 20.29

Cc1ccc([C@H]2C=CCC[C@H]2OC(F)(F)F)cc1:

1: C4-C5-C6-C7 -34°; C10-C11-O12-C13 -138°; C11-O12-C13-F14 -176° | 0.00
2: C4-C5-C6-C7 143°; C10-C11-O12-C13 -108°; C11-O12-C13-F14 -62° | 0.28
3: C4-C5-C6-C7 -40°; C10-C11-O12-C13 -107°; C11-O12-C13-F14 180° | 0.41
4: C4-C5-C6-C7 -33°; C10-C11-O12-C13 -67°; C11-O12-C13-F14 -161° | 5.18

Sc1ccc(C[C@H]2C[C@H]2NCc2cccnn2)cc1Cl:

1: H21-S1-C2-C3 -167°; C4-C5-C6-C7 -51°; C5-C6-C7-C8 -139°; C8-C9-N10-C11 172°; C9-N10-C11-C12 176° | 0.00
2: H21-S1-C2-C3 -176°; C4-C5-C6-C7 9°; C5-C6-C7-C8 -170°; C8-C9-N10-C11 -179°; C9-N10-C11-C12 -89° | 1.39
3: H21-S1-C2-C3 -178°; C4-C5-C6-C7 -146°; C5-C6-C7-C8 71°; C8-C9-N10-C11 170°; C9-N10-C11-C12 -76° | 13.04